Bonds broken and formed (calculated, gas phase, 298.15 K, bond dissociation enthalpies in kcal/mol, ±0.5 kcal/mol):

CON1CC(N(C)C)CC1=O + C → COC + CN(C)C1CNC(=O)C1: ΔH -27.0 kcal/mol
  broken: O-N in CON1CC(N(C)C)CC1=O 59.8, C-H in C 104.7
  formed: O-C in COC 83.5, N-H in CN(C)C1CNC(=O)C1 108.0

C=C(C)C(=O)O + N → CN + C=CC(=O)O: ΔH 14.5 kcal/mol
  broken: C-C in C=C(C)C(=O)O 103.9, N-H in N 107.2
  formed: C-N in CN 84.2, C-H in C=CC(=O)O 112.4

CNc1cncs1 + CCl → C + CNc1cnc(Cl)s1: ΔH -3.0 kcal/mol
  broken: H-C in CNc1cncs1 110.5, C-Cl in CCl 83.6
  formed: H-C in C 104.7, C-Cl in CNc1cnc(Cl)s1 92.4

COC(=O)c1ccnc(C#N)c1 + S → CS + N#Cc1cc(C(=O)O)ccn1: ΔH -4.7 kcal/mol
  broken: C-O in COC(=O)c1ccnc(C#N)c1 90.3, S-H in S 90.9
  formed: C-S in CS 74.4, O-H in N#Cc1cc(C(=O)O)ccn1 111.5

COC(N)C(=O)NCN(C)C + [H][H] → COC(N)C(N)=O + CN(C)C: ΔH -9.6 kcal/mol
  broken: N-C in COC(N)C(=O)NCN(C)C 93.5, H-H in [H][H] 104.1
  formed: N-H in COC(N)C(N)=O 114.8, C-H in CN(C)C 92.4